Enthalpies of isomers of C4H8N2OS (computed, isolated molecules, 298.15 K, from a machine-learned potential, ±0.4 kcal/mol)

| isomer | relative enthalpy (kcal/mol) |
| --- | --- |
| CCNC(=S)NC=O | 0.0 |
| NC(=O)[C@H]1NCCS1 | 4.8 |
| CSC/N=C/C(N)=O | 16.1 |
| N[C@H]1CC(=O)N(S)C1 | 16.6 |
| N#C[C@](N)(CO)CS | 23.6 |
| NN1C[C@H](S)CC1=O | 24.2 |
| C1N[C@H]2COS[C@H]2N1 | 43.0 |
| C[S@](=O)[C@@H]1CCN=N1 | 58.9 |